Geometry of C=C[C@]1(/N=C/c2ccc3c(c2)NCC3)CCCCCN1, C17H23N3, calculated (isolated molecules, Å, at the energy minimum)

Rotational constants (GHz): 0.750, 0.148, 0.140

43
C=C[C@]1(/N=C/c2ccc3c(c2)NCC3)CCCCCN1 C17H23N3
H 1.252 4.020 -3.168
C 1.601 -3.526 1.195
H -0.009 -1.721 -1.865
C -2.231 3.084 1.858
H -3.262 1.547 0.791
H 1.543 2.697 0.222
C -0.847 3.578 2.261
H 1.476 4.207 -1.347
H 2.334 -5.956 -0.566
H -0.380 4.523 0.370
H -2.133 1.597 -1.235
C -1.679 2.233 -0.476
C 1.402 -2.143 1.199
H 0.974 4.369 1.472
C 0.638 -3.605 -1.016
H 0.610 -6.633 -2.107
H -0.364 2.841 2.906
C 1.029 3.667 -2.171
H -2.789 2.829 2.761
H -2.776 3.903 1.379
C 0.824 -1.504 0.102
H -0.957 4.497 2.843
C -2.233 1.891 0.907
C 0.620 -0.050 0.168
N 0.372 -4.531 -2.032
H -1.936 3.263 -0.731
N 0.051 0.591 -0.772
H 1.689 -1.556 2.062
H -1.674 1.056 1.337
H 0.972 0.454 1.070
C 0.331 -5.857 -1.398
N 0.571 2.609 0.481
H 2.043 -4.018 2.051
H -0.414 -4.308 -2.622
H 1.075 -6.371 0.602
H -0.197 2.101 -2.829
C 0.436 -2.238 -1.027
C 1.213 -4.251 0.087
C 0.236 2.616 -1.980
C 1.321 -5.719 -0.233
C 0.094 3.848 1.093
H -0.669 -6.076 -1.008
C -0.159 2.042 -0.635